**Torsional profiles, calculated (isolated molecules, the rest relaxed at each angle, atoms numbered as in the SMILES, hydrogens last, machine-learned potential, ±0.1 kcal/mol)**

**C1CC([C@@H]2COCO2)C1**

C2-C3-C4-C5 angle (degrees)	relative energy (kcal/mol)
0	3.7
15	3.1
30	2.4
45	1.8
60	1.7
75	2.6
90	4.2
105	5.5
120	4.6
135	3.1
150	1.1
165	0.3
180	0.0
195	1.9
210	3.3
225	3.7
240	3.8
255	2.5
270	1.3
285	0.6
300	0.9
315	1.9
330	2.6
345	3.4

**CC#C/C=C/C=C=O**

C4-C5-C6-C7 angle (degrees)	relative energy (kcal/mol)
0	1.6
15	1.7
30	1.9
45	2.6
60	3.5
75	4.7
90	5.6
105	5.8
120	4.7
135	3.0
150	1.4
165	0.4
180	0.0
195	0.4
210	1.4
225	3.0
240	4.7
255	5.8
270	5.6
285	4.7
300	3.5
315	2.6
330	1.9
345	1.7

**N#CCC(Cl)Cl**

C2-C3-C4-Cl5 angle (degrees)	relative energy (kcal/mol)
0	5.8
15	4.9
30	2.9
45	1.0
60	0.0
75	0.3
90	1.7
105	3.2
120	3.8
135	2.9
150	1.4
165	0.2
180	0.1
195	0.2
210	1.4
225	2.9
240	3.8
255	3.2
270	1.7
285	0.3
300	0.0
315	1.0
330	2.9
345	4.9

**N#CCC1=CCCC1**

C2-C3-C4-C5 angle (degrees)	relative energy (kcal/mol)
0	0.0
15	0.3
30	1.1
45	2.1
60	2.7
75	2.3
90	1.4
105	0.8
120	0.5
135	0.5
150	1.1
165	2.0
180	2.5
195	2.0
210	1.1
225	0.5
240	0.5
255	0.8
270	1.4
285	2.3
300	2.7
315	2.1
330	1.1
345	0.3